Computed positions (Å) and forces (eV/Å, ±0.009), one bond to hydrogen stretched or pressed. Atoms in the order of the SMILES, hydrogens last

| molecule | bond | relaxed length (Å) | length (Å) | force on H, away from its neighbour (eV/Å) | energy above the relaxed shape (eV) |
| --- | --- | --- | --- | --- | --- |
| C=CO[C@H](/C=C/CCl)C(F)(F)F | C2–H15 | 1.079 | 1.402 | -4.845 | 1.056 |
| CC(=O)CC(=O)CCF | C4–H14 | 1.086 | 1.304 | -4.011 | 0.532 |
| C#C/C=C(/C)C(C)C | C5–H13 | 1.087 | 1.414 | -4.531 | 1.001 |

## C=CO[C@H](/C=C/CCl)C(F)(F)F

atom x y z Fx Fy Fz
C1 -1.531 1.990 0.431 0.023 0.331 -0.148
C2 -0.876 1.933 -0.725 0.901 3.188 -2.492
O3 -0.358 0.829 -1.337 0.008 0.511 -0.066
C4 -0.693 -0.422 -0.793 -0.071 -0.059 0.071
C5 0.193 -0.854 0.339 0.029 0.008 0.022
C6 1.222 -0.138 0.781 -0.023 -0.021 -0.008
C7 2.096 -0.593 1.893 0.025 -0.008 -0.021
Cl8 1.963 0.526 3.288 -0.005 0.009 0.011
C9 -0.606 -1.405 -1.954 0.024 0.011 -0.010
F10 -1.460 -1.085 -2.923 -0.018 0.007 -0.016
F11 0.613 -1.455 -2.481 0.007 0.002 -0.004
F12 -0.919 -2.635 -1.526 -0.011 -0.010 0.013
H13 -1.707 1.133 1.063 0.046 -0.033 -0.040
H14 -1.887 2.950 0.767 -0.008 -0.021 0.009
H15 -0.613 3.069 -1.504 -0.912 -3.927 2.687
H16 -1.742 -0.428 -0.477 -0.003 -0.005 -0.006
H17 -0.052 -1.808 0.791 0.002 0.011 -0.004
H18 1.450 0.822 0.335 0.005 0.006 -0.008
H19 1.821 -1.581 2.248 -0.008 0.004 -0.001
H20 3.144 -0.587 1.605 -0.013 -0.005 0.010

## CC(=O)CC(=O)CCF

atom x y z Fx Fy Fz
C1 2.733 -0.189 0.304 0.031 -0.020 -0.005
C2 1.450 -0.923 0.561 0.143 0.136 0.097
O3 1.231 -2.043 0.158 -0.063 0.043 0.037
C4 0.376 -0.152 1.324 1.433 2.305 2.128
C5 -0.441 0.604 0.289 0.138 0.214 0.151
O6 -0.125 1.718 -0.068 -0.043 -0.028 -0.056
C7 -1.611 -0.136 -0.301 0.024 -0.061 -0.004
C8 -2.241 0.616 -1.449 0.013 0.020 -0.003
F9 -3.324 -0.114 -1.918 -0.003 -0.008 0.004
H10 3.256 -0.041 1.251 -0.016 -0.006 -0.014
H11 2.516 0.800 -0.098 -0.007 0.003 0.002
H12 3.360 -0.755 -0.377 0.000 0.000 -0.007
H13 -0.243 -0.867 1.858 0.035 0.061 0.142
H14 0.913 0.715 2.136 -1.661 -2.667 -2.494
H15 -1.271 -1.126 -0.616 -0.014 0.016 -0.001
H16 -2.345 -0.303 0.490 -0.015 -0.002 0.021
H17 -1.541 0.746 -2.271 0.001 0.001 0.004
H18 -2.602 1.592 -1.135 0.005 -0.008 -0.002

## C#C/C=C(/C)C(C)C

atom x y z Fx Fy Fz
C1 2.831 -0.453 2.093 0.036 -0.040 0.077
C2 2.320 0.002 1.097 -0.036 0.016 -0.042
C3 1.760 0.557 -0.091 0.025 -0.034 0.064
C4 0.477 0.417 -0.468 0.318 0.211 -0.200
C5 0.001 1.045 -1.745 2.751 1.672 -1.627
C6 -0.518 -0.357 0.358 -0.067 -0.004 -0.010
C7 -1.664 0.536 0.834 0.023 0.026 0.012
C8 -1.061 -1.564 -0.408 0.012 -0.040 -0.011
H9 3.274 -0.859 2.968 -0.009 0.015 -0.022
H10 2.438 1.124 -0.716 -0.024 -0.006 -0.009
H11 -0.404 0.293 -2.423 0.225 0.114 -0.158
H12 -0.795 1.766 -1.555 0.204 0.174 -0.120
H13 1.058 1.714 -2.405 -3.416 -2.128 2.081
H14 0.011 -0.726 1.238 0.005 0.020 -0.030
H15 -2.266 0.886 -0.005 -0.009 0.001 0.003
H16 -1.288 1.406 1.372 -0.009 -0.017 -0.011
H17 -2.320 -0.021 1.502 -0.011 -0.007 0.002
H18 -0.252 -2.201 -0.765 -0.016 0.015 0.011
H19 -1.655 -1.252 -1.267 -0.007 -0.004 0.001
H20 -1.704 -2.160 0.240 0.004 0.012 -0.009